Distorted molecules, calculated positions (bohr), relaxed positions (bohr), forces (hartree/bohr, ±0.00018) and work on the way back, half of force times distance (hartree). Atoms in the order of the SMILES, hydrogens last

N#CCC(=C=O)CCl:

{"atoms": ["N", "C", "C", "C", "C", "O", "C", "Cl", "H", "H", "H", "H"],
 "positions": [[-2.514, -4.944, -1.05], [-2.367, -2.804, -0.94], [-2.191, -0.026, -0.9], [0.195, 0.602, 0.628], [-0.182, 2.047, 2.861], [-0.327, 3.331, 4.54], [2.84, -0.047, -0.249], [3.391, 1.515, -3.09], [-2.093, 0.8, -2.71], [-3.956, 0.643, 0.056], [2.778, -2.012, -0.401], [4.172, 0.473, 1.228]],
 "relaxed_positions": [[-2.477, -4.952, -1.085], [-2.375, -2.774, -0.957], [-2.153, -0.015, -0.788], [0.14, 0.739, 0.723], [-0.109, 2.107, 2.788], [-0.319, 3.293, 4.618], [2.709, 0.02, -0.167], [3.487, 1.572, -3.095], [-2.003, 0.737, -2.701], [-3.877, 0.738, 0.043], [2.811, -1.993, -0.563], [4.165, 0.528, 1.181]],
 "forces": [[-0.0013, -0.0469, 0.0006], [-0.0033, 0.0492, -0.0135], [0.0013, -0.0145, 0.0479], [-0.0263, 0.0538, 0.0691], [0.0296, -0.0841, -0.1379], [-0.0103, 0.0442, 0.068], [-0.0355, 0.0237, 0.0354], [0.0115, 0.0027, -0.0155], [0.0004, 0.004, -0.0244], [0.0178, -0.0011, -0.0072], [0.0126, -0.033, -0.0161], [0.0035, 0.002, -0.0065]],
 "work": [[0.0002], [0.0009], [0.0026], [0.0077], [0.0036], [0.0018], [0.0046], [0.0007], [-0.0002], [0.0007], [0.0012], [0.0002]]}

Sum of the work: 0.0238 hartree. Energy above the relaxed shape: 0.0250 hartree

CSc1ccc(NC(C)=O)[nH]1:

{"atoms": ["C", "S", "C", "C", "C", "C", "N", "C", "C", "O", "N", "H", "H", "H", "H", "H", "H", "H", "H", "H", "H"],
 "positions": [[-6.784, -1.892, 1.884], [-4.835, -0.241, 4.161], [-1.835, -0.904, 3.007], [-0.105, -2.711, 3.732], [2.082, -2.418, 2.206], [1.589, -0.428, 0.603], [3.142, 0.61, -1.262], [2.511, 2.559, -2.824], [4.498, 3.284, -4.728], [0.469, 3.629, -2.717], [-0.755, 0.486, 1.083], [-9.122, -1.599, 2.613], [-6.314, -3.891, 1.863], [-6.556, -1.088, 0.006], [-0.395, -4.079, 5.205], [3.797, -3.511, 2.273], [4.857, -0.177, -1.449], [3.852, 2.703, -6.593], [4.683, 5.329, -4.731], [6.329, 2.425, -4.357], [-1.496, 1.97, 0.146]],
 "relaxed_positions": [[-6.784, -1.892, 1.884], [-4.835, -0.241, 4.161], [-1.835, -0.904, 3.007], [-0.105, -2.711, 3.732], [2.082, -2.418, 2.206], [1.589, -0.428, 0.603], [3.142, 0.61, -1.262], [2.511, 2.559, -2.824], [4.498, 3.284, -4.728], [0.469, 3.629, -2.717], [-0.755, 0.486, 1.083], [-8.733, -1.648, 2.492], [-6.314, -3.891, 1.863], [-6.556, -1.088, 0.006], [-0.395, -4.079, 5.205], [3.797, -3.511, 2.273], [4.857, -0.177, -1.449], [3.852, 2.703, -6.593], [4.683, 5.329, -4.731], [6.329, 2.425, -4.357], [-1.496, 1.97, 0.146]],
 "forces": [[-0.063, 0.0086, 0.0203], [-0.0025, 0.0007, 0.001], [-0.0006, -0.0008, -0.0002], [0.0006, 0.0006, -0.0011], [-0.0004, -0.0005, 0.001], [0.0005, 0.0005, -0.001], [-0.0006, 0.0004, 0.0002], [0.0008, -0.0007, 0.0002], [0.0001, 0.0, -0.0001], [-0.0004, 0.0003, 0.0], [-0.0003, 0.0001, -0.0001], [0.0734, -0.0094, -0.0233], [-0.0036, 0.0, 0.0014], [-0.0037, 0.0006, 0.0012], [-0.0002, -0.0004, 0.0003], [-0.0002, 0.0002, -0.0001], [0.0, 0.0, -0.0001], [0.0, 0.0002, 0.0], [0.0, -0.0003, 0.0], [-0.0002, 0.0001, 0.0], [0.0001, -0.0001, 0.0001]],
 "work": [[0.0], [0.0], [0.0], [0.0], [0.0], [0.0], [0.0], [0.0], [0.0], [0.0], [0.0], [0.0159], [0.0], [0.0], [0.0], [0.0], [0.0], [0.0], [0.0], [0.0], [0.0]]}

Sum of the work: 0.0159 hartree. Energy above the relaxed shape: 0.0195 hartree